## Geometry, computed (isolated molecules, Å, at the energy minimum)

19
C7H9NO2
H -1.98 0.88 -0.59
O -0.16 -3.06 -1.69
C 0.45 0.14 -0.16
N 0.30 -2.52 0.47
C 0.67 -0.31 1.18
H 0.74 -2.04 2.44
C -0.80 2.29 0.03
H 0.00 -0.47 -2.16
C 0.17 -0.77 -1.13
H 0.89 0.40 1.97
C 0.48 1.61 -0.45
H 0.25 -3.51 0.67
H 0.59 1.78 -1.52
O -1.94 1.84 -0.67
H -0.74 3.36 -0.15
C 0.59 -1.63 1.46
H 1.33 2.07 0.05
C 0.08 -2.19 -0.87
H -0.92 2.14 1.11

Structure: O=c1cc(CCO)cc[nH]1

21
C7H11BrO2
H -1.69 -0.65 -0.03
C -0.93 1.08 1.02
C -0.57 1.87 -0.22
H 1.02 2.05 -1.66
H 1.20 -0.68 0.94
H 1.55 1.70 -0.02
O 0.41 -2.81 -1.25
H -0.21 1.30 1.81
Br -0.57 3.78 0.20
C 0.79 1.47 -0.77
H 0.08 -0.25 -1.87
C 0.45 -0.85 0.15
H -1.34 1.76 -0.98
H -1.92 1.38 1.38
H 0.38 -3.98 0.69
C 0.43 -2.32 -0.15
O 0.42 -3.06 0.98
C -0.92 -0.42 0.71
C 0.80 -0.03 -1.08
H 1.78 -0.32 -1.46
H -1.15 -0.99 1.61

Structure: O=C(O)[C@H]1CC[C@H](Br)CC1

39
C12H20ClFN2O2S
C 2.15 -0.87 -2.12
Cl 4.29 1.89 0.46
H 0.01 2.85 2.37
H -0.46 2.77 0.68
H 1.81 1.94 0.81
O -0.31 -0.14 1.85
C 0.40 -2.53 -1.43
H 4.29 -0.38 -0.09
H -3.66 -0.14 -0.82
C 1.80 -1.36 0.30
H 0.12 -2.48 -2.49
H -2.45 3.02 2.11
F 2.98 -0.33 2.04
H -1.56 -1.99 -0.72
C -3.79 0.90 -1.09
H 1.10 -3.37 -1.34
N -2.70 1.27 1.05
C 2.39 -0.05 0.81
C 1.12 -1.24 -1.06
H 1.68 -0.75 -3.09
N 1.45 1.01 0.97
H 2.90 -1.66 -2.20
O -3.07 3.05 -0.30
C 3.52 0.39 -0.12
C -1.97 2.05 2.03
S 2.97 0.71 -1.81
H 0.38 -0.43 -1.01
H 1.11 -1.71 1.06
H -2.03 1.54 2.99
H -3.36 1.09 -2.07
C 0.20 0.91 1.51
H -0.61 -2.87 0.47
C -3.15 1.85 -0.09
H -1.33 -3.72 -0.90
H -4.85 1.13 -1.14
H 2.62 -2.07 0.23
H -2.59 0.28 1.10
C -0.84 -2.80 -0.59
C -0.51 2.24 1.63

Structure: CC[C@@H]1CS[C@@H](Cl)[C@@](F)(NC(=O)CCNC(C)=O)C1

41
C17H17N3O3S
C 1.64 -2.05 -2.57
C -0.94 2.27 2.16
C 0.19 -1.65 -0.70
H 0.99 4.57 3.78
N 1.69 2.97 2.70
H 3.42 -2.67 -0.72
H -5.36 -1.44 -1.84
H 4.07 -0.86 0.79
H -2.85 1.34 1.49
H -4.74 -0.00 -1.02
H 2.62 -2.28 -2.96
H 0.74 -1.89 -4.51
H 0.02 -1.57 0.36
C -0.68 -1.52 -2.95
C 2.60 1.15 1.44
O -2.26 -0.49 0.12
H -4.76 -1.55 -0.18
H 3.13 1.77 0.72
C -2.37 2.13 2.04
C 3.19 -0.74 0.15
H 2.93 0.06 -1.58
C 1.46 -1.96 -1.19
C -0.63 3.39 2.94
N -3.30 -1.37 -1.67
H -0.10 0.63 1.03
H -1.49 -1.31 -3.63
O 3.66 -0.01 -0.95
C -2.19 -1.06 -0.96
C -4.61 -1.07 -1.15
H -3.21 -1.97 -2.47
C -0.88 -1.44 -1.57
C 2.62 -2.10 -0.25
S -2.10 4.14 3.43
H 3.27 0.94 2.27
H 2.32 -2.61 0.66
C 0.10 1.50 1.64
O 2.18 -0.06 0.83
C 1.39 1.89 1.94
C 0.71 3.71 3.18
C 0.58 -1.83 -3.45
N -3.08 3.04 2.65

Structure: CNC(=O)c1cccc(C[C@@H](O)OCc2cc3cnsc3cn2)c1

42
C14H24N2O2
H 4.28 0.31 0.80
C -1.38 -1.41 -2.43
C -0.84 -1.10 2.93
H -2.32 -1.28 -2.98
H 2.53 0.25 -0.56
H 4.55 2.06 0.77
C -2.77 -1.56 1.30
H 1.26 3.44 -2.67
C -1.04 -0.32 0.88
C -1.99 -0.50 2.12
C 2.50 1.56 1.00
C -2.09 -1.06 0.00
H 0.56 -0.95 -1.03
H -0.16 1.59 1.34
H 0.99 -0.92 1.64
H -1.05 -1.99 3.51
N 0.51 -0.08 -1.55
C -0.04 -1.27 1.62
H -2.57 0.32 2.53
C 1.54 2.52 -2.17
H -0.76 -2.09 -3.03
C -0.72 -0.05 -2.35
C 3.97 1.26 1.22
C -1.67 -2.05 -1.07
C 0.61 1.01 -0.57
O 1.91 2.40 1.66
H -0.48 0.31 -3.35
H -0.05 -2.29 1.24
H 1.64 1.71 -2.91
H 4.16 1.28 2.29
N 1.92 0.80 0.02
H -2.74 -0.29 -0.44
H -0.80 -2.61 -0.71
O 0.51 2.24 -1.24
C -0.52 1.04 0.47
H -0.37 -0.35 3.58
H -2.49 -2.58 1.57
H -3.86 -1.49 1.32
H -1.34 1.62 0.05
H -2.46 -2.80 -1.19
H 2.50 2.67 -1.67
H -1.42 0.67 -1.93

Structure: CO[C@@]1(NC(C)=O)C[C@@]23CC[C@@H]2C[C@@H]3CCCN1

42
C14H24N2O2
H -2.25 -2.51 1.09
C -1.33 1.81 -2.21
H -3.72 0.49 -0.92
N -1.29 0.57 -1.62
H -1.41 3.08 -0.46
C -1.87 2.98 -1.44
C 2.77 0.74 0.35
H -1.99 -1.50 -0.81
H -0.45 -3.23 2.42
O -0.99 1.92 -3.38
H -1.62 -1.08 1.88
H 3.49 1.47 -1.63
H 4.08 -0.94 1.01
O -2.25 0.87 0.51
C 1.06 -1.81 1.89
H -3.76 -0.56 0.51
H 1.61 -0.82 -2.01
C 1.36 0.11 0.02
C -1.20 0.24 -0.20
H 1.22 0.90 -2.03
H 3.94 -0.20 -1.27
H 0.08 -3.35 0.75
C 3.12 -0.47 1.22
H -4.24 1.14 0.65
C 3.17 0.56 -1.13
N -1.25 -1.20 -0.19
H 3.06 -0.25 2.29
C -3.56 0.45 0.16
C 1.73 0.12 -1.48
C -0.17 -2.64 1.54
C 1.85 -1.20 0.74
H 1.77 -2.46 2.42
H -0.84 -0.11 -2.21
C -1.39 -1.84 1.13
H 2.87 1.74 0.78
H 0.13 1.83 0.27
H 0.79 -1.03 2.61
C 0.07 0.76 0.47
H 2.05 -1.98 0.00
H -1.70 3.87 -2.03
H -2.94 2.85 -1.28
H -0.05 0.66 1.55

Structure: CO[C@@]1(NC(C)=O)C[C@@]23CC[C@@H]2C[C@H]3CCCN1